## Acidities, calculated (gas phase, 298.15 K, ±0.4 kcal/mol)

### OC1C=CC1

| ion formed | atom | deprotonation enthalpy (kcal/mol) |
| --- | --- | --- |
| [O-]C1C=CC1 | O | 372.0 |

### C=CC1CCCCC1[N+](=O)[O-]

| ion formed | atom | deprotonation enthalpy (kcal/mol) |
| --- | --- | --- |
| C=CC1CCCC[C-]1[N+](=O)[O-] | C | 356.2 |

### CCCCO

| ion formed | atom | deprotonation enthalpy (kcal/mol) |
| --- | --- | --- |
| CCCC[O-] | O | 376.9 |